## Computed conformers of O=C[C@H]1CC[C@H]2CCCN[C@H]21 (gas phase, atoms numbered as in the SMILES, hydrogens last, ±0.4 kJ/mol)

conformer	shape	energy above the lowest (kJ/mol)
1	O1-C2-C3-C4 -133°; C5 on C6 axial; C3 on C11 equatorial; hydrogen bond N10-H···O1 2.24 Å	0.0
2	O1-C2-C3-C4 140°; C5 on C6 axial; C3 on C11 equatorial	5.6
3	O1-C2-C3-C4 -5°	17.1
4	O1-C2-C3-C4 1°	18.6
5	O1-C2-C3-C4 128°	22.3